# Calculated enthalpies of isomers (isolated molecules, 298.15 K)

## C10H16O2 (±0.02 eV)

isomer: relative enthalpy (eV)
C=C(CO/C=C/COC)C1CC1: 4.044
C=CC/C=C\OCC(=C)CCO: 3.314
O=C(CC1CCC1)[C@H](O)C1CC1: 2.682
C=C(C)CC(=O)C[C@H](O)C1CC1: 2.356
CC(=O)OCC#CCC(C)(C)C: 2.100
C=C(/C=C/C(C)(C)C)C(=O)OC: 1.634
C=C(C)C[C@H](C(=O)O)C1CCC1: 1.578
COC(=O)/C=C/C=C/C(C)(C)C: 1.449
C=CCCC(=O)/C=C(\O)C(C)C: 1.431
CC(=O)[C@H]1CO[C@@H]2CCC[C@@H]2C1: 1.107
CC(=O)[C@@H]1CC[C@@H](C(C)=O)CC1: 0.646
O=C(O)[C@]12CCCC[C@H]1CCC2: 0.000

## C11H18N4O3S (±0.013 eV)

C=C[C@]1([C@@H](C)CS(=O)(=O)Nc2ncon2)CCNC1: 0.016
C=C[C@]1([C@H](C)CS(=O)(=O)Nc2ncon2)CCNC1: 0.000

## C8H7NO2S (±0.02 eV)

C#Cc1ccncc1S(C)(=O)=O: 0.111
C#Cc1cnccc1S(C)(=O)=O: 0.108
C#Cc1ccc(S(C)(=O)=O)cn1: 0.058
C#Cc1cncc(S(C)(=O)=O)c1: 0.033
C#Cc1cccc(S(C)(=O)=O)n1: 0.032
C#Cc1ccc(S(C)(=O)=O)nc1: 0.000

## C7H10ClNO2S (±0.01 eV)

O=C[C@H]1CCC[C@@](Cl)(/C=N\O)S1: 0.159
O=C[C@H]1CCC[C@](Cl)(/C=N\O)S1: 0.125
O=C[C@H]1CCC[C@](Cl)(/C=N/O)S1: 0.038
O=C[C@H]1CCC[C@@](Cl)(/C=N/O)S1: 0.000

## C7H11NO (±0.008 eV)

C=CC(C=C)O/C=C/N: 0.163
C=CC(C=C)O/C=C\N: 0.000

## C6H8F2N2O (±0.02 eV)

O/N=C\N1[C@H]2[C@H](F)[C@H]2C[C@H]1F: 2.139
CNc1cc(O)n(C(F)F)c1: 0.000

## C12H15N5OS2 (±0.013 eV)

N#Cc1cc2c(cc1CN)CS[C@](S)(/C=N\O)C2(N)N: 0.096
N#Cc1cc2c(cc1CN)CS[C@](S)(/C=N/O)C2(N)N: 0.000

## C12H13F2NO3 (±0.03 eV)

CC(C)c1c(C=O)ccc(O)c1/C=N/OC(F)F: 2.197
CC(=O)N[C@H](O)c1cc(C=O)ccc1CC(F)F: 0.000